# Calculated conformers (gas phase, atoms numbered as in the SMILES, hydrogens last, from a machine-learned potential, ±0.4 kJ/mol)

## C[C@@]1(C#N)[C@@H]2CNCC[C@]23CCN([C@H](O)[C@@H]2CCCCN2)C[C@@H]13

conformer	shape	ΔE (kJ/mol)
1	C12-N13-C14-O15 -162°; N13-C14-O15-H40 -87°; N13-C14-C16-C17 -171°; hydrogen bond O15-H···N21 2.06 Å	0.0
2	C12-N13-C14-O15 -72°; N13-C14-O15-H40 -79°; N13-C14-C16-C17 -47°	7.2
3	C12-N13-C14-O15 -69°; N13-C14-O15-H40 179°; N13-C14-C16-C17 -67°	9.6
4	C12-N13-C14-O15 -73°; N13-C14-O15-H40 72°; N13-C14-C16-C17 -56°	10.6
5	C12-N13-C14-O15 65°; N13-C14-O15-H40 -155°; N13-C14-C16-C17 -56°; hydrogen bond O15-H···N21 2.15 Å	17.4

## C[C@@]1(C#N)[C@H]2CNCC[C@@]23CCN([C@@H](O)[C@H]2CCCCN2)C[C@H]13

conformer	shape	ΔE (kJ/mol)
1	C12-N13-C14-O15 156°; N13-C14-O15-H40 88°; N13-C14-C16-C17 170°; hydrogen bond O15-H···N21 2.06 Å	0.0
2	C12-N13-C14-O15 -73°; N13-C14-O15-H40 -45°; N13-C14-C16-C17 59°	2.6
3	C12-N13-C14-O15 179°; N13-C14-O15-H40 54°; N13-C14-C16-C17 -42°	8.3
4	C12-N13-C14-O15 82°; N13-C14-O15-H40 164°; N13-C14-C16-C17 58°; hydrogen bond O15-H···N21 2.09 Å	11.1
5	C12-N13-C14-O15 81°; N13-C14-O15-H40 161°; N13-C14-C16-C17 56°; hydrogen bond O15-H···N21 2.12 Å	13.5

## C[C@@]1(C#N)[C@H]2CNCC[C@@]23CCN([C@H](O)[C@H]2CCCCN2)C[C@H]13

conformer	shape	ΔE (kJ/mol)
1	C12-N13-C14-O15 -52°; N13-C14-O15-H40 -154°; N13-C14-C16-C17 55°; hydrogen bond O15-H···N21 2.09 Å	0.0
2	C12-N13-C14-O15 -60°; N13-C14-O15-H40 -52°; N13-C14-C16-C17 59°	4.8
3	C12-N13-C14-O15 37°; N13-C14-O15-H40 -159°; N13-C14-C16-C17 59°; hydrogen bond O15-H···N21 2.15 Å	5.8
4	C12-N13-C14-O15 -148°; N13-C14-O15-H40 41°; N13-C14-C16-C17 -178°	7.7
5	C12-N13-C14-O15 69°; N13-C14-O15-H40 -71°; N13-C14-C16-C17 -162°	8.7

## C=C(O)CP(C)C

conformer	shape	ΔE (kJ/mol)
1	C1-C2-O3-H10 162°; C1-C2-C4-P5 -124°; C2-C4-P5-C6 75°	0.0
2	C1-C2-O3-H10 0°; C1-C2-C4-P5 93°; C2-C4-P5-C6 41°	0.2
3	C1-C2-O3-H10 -2°; C1-C2-C4-P5 102°; C2-C4-P5-C6 -77°	2.0
4	C1-C2-O3-H10 174°; C1-C2-C4-P5 102°; C2-C4-P5-C6 174°	11.4

## CCNS(=O)(=O)CC(C)=O

conformer	shape	ΔE (kJ/mol)
1	C1-C2-N3-S4 169°; C2-N3-S4-O5 -49°; N3-S4-C7-C8 63°; S4-C7-C8-C9 101°	0.0
2	C1-C2-N3-S4 113°; C2-N3-S4-O5 176°; N3-S4-C7-C8 -67°; S4-C7-C8-C9 -96°	5.0
3	C1-C2-N3-S4 141°; C2-N3-S4-O5 -167°; N3-S4-C7-C8 -63°; S4-C7-C8-C9 -90°	6.5
4	C1-C2-N3-S4 89°; C2-N3-S4-O5 -14°; N3-S4-C7-C8 -66°; S4-C7-C8-C9 -92°	7.5
5	C1-C2-N3-S4 176°; C2-N3-S4-O5 165°; N3-S4-C7-C8 -46°; S4-C7-C8-C9 -74°	8.9

## C[S@@](=O)/C=C/OCCC#N

conformer	shape	ΔE (kJ/mol)
1	C1-S2-C4-C5 -116°; C4-C5-O6-C7 0°; C5-O6-C7-C8 -178°; O6-C7-C8-C9 67°	0.0
2	C1-S2-C4-C5 -117°; C4-C5-O6-C7 1°; C5-O6-C7-C8 81°; O6-C7-C8-C9 -177°	1.9
3	C1-S2-C4-C5 -117°; C4-C5-O6-C7 175°; C5-O6-C7-C8 174°; O6-C7-C8-C9 -66°	4.7
4	C1-S2-C4-C5 126°; C4-C5-O6-C7 -1°; C5-O6-C7-C8 96°; O6-C7-C8-C9 -67°	4.8
5	C1-S2-C4-C5 -116°; C4-C5-O6-C7 163°; C5-O6-C7-C8 -76°; O6-C7-C8-C9 -60°	4.8